**Conformers of COC(=O)[C@@H]1CC[C@H](C#N)[C@H](C(=O)O)C1 (calculated, isolated molecules, atoms numbered as in the SMILES, hydrogens last, from a machine-learned potential, ±0.4 kJ/mol)**

conformer,shape,relative energy (kJ/mol)
1,C1-O2-C3-O4 -1°; O2-C3-C5-C6 -64°; C8-C11-C12-O13 11°; C11-C12-O14-H26 -179°; C3 on C5 equatorial; C9 on C8 axial; C12 on C11 equatorial,0.0
2,C1-O2-C3-O4 -1°; O2-C3-C5-C6 -72°; C8-C11-C12-O13 -138°; C11-C12-O14-H26 -180°; C3 on C5 equatorial; C9 on C8 axial; C12 on C11 equatorial,0.4
3,C1-O2-C3-O4 1°; O2-C3-C5-C6 -170°; C8-C11-C12-O13 18°; C11-C12-O14-H26 -178°; C3 on C5 equatorial; C9 on C8 axial; C12 on C11 equatorial,0.5
4,C1-O2-C3-O4 0°; O2-C3-C5-C6 63°; C8-C11-C12-O13 -135°; C11-C12-O14-H26 -180°; C3 on C5 equatorial; C9 on C8 axial; C12 on C11 equatorial,1.4
5,C1-O2-C3-O4 0°; O2-C3-C5-C6 67°; C8-C11-C12-O13 16°; C11-C12-O14-H26 -178°; C3 on C5 equatorial; C9 on C8 axial; C12 on C11 equatorial,2.0